Bond dissociation enthalpies of SC(c1ccccc1)C1CO1, computed (gas phase, 298.15 K, from a machine-learned potential, ±2 kJ/mol)

| bond | radicals formed | bond dissociation enthalpy (kJ/mol) |
| --- | --- | --- |
| C-H | SC(c1cc[c]cc1)C1CO1 + [H] | 472.8 |
| C-H | SC(c1[c]cccc1)C1CO1 + [H] | 472.2 |
| C-H | SC(c1c[c]ccc1)C1CO1 + [H] | 471.9 |
| C-H | SC(c1ccccc1)C1[CH]O1 + [H] | 435.4 |
| C-H | SC([C]1CO1)c1ccccc1 + [H] | 427.0 |
| C-C | S[CH]C1CO1 + [c]1ccccc1 | 391.0 |
| S-H | [S]C(c1ccccc1)C1CO1 + [H] | 369.0 |
| C-H | S[C](c1ccccc1)C1CO1 + [H] | 343.9 |
| C-C | S[CH]c1ccccc1 + [CH]1CO1 | 335.6 |
| C-S | [SH] + [CH](c1ccccc1)C1CO1 | 259.1 |